## Computed geometry (gas phase, Å, at the energy minimum)

### CCO[C@H]1CCO[C@H]2CC[C@H](F)C[C@@H]12, C11H19FO2

Rotational constants (GHz): 0.910, 0.555, 0.386

33
C11H19FO2
C -2.886 -2.452 -1.735
C -1.999 -1.939 -0.627
O -0.730 -1.650 -1.182
C 0.241 -1.274 -0.225
C 1.578 -1.234 -0.940
C 2.662 -0.721 -0.008
O 2.325 0.540 0.543
C 1.140 0.458 1.322
C 0.929 1.802 1.991
C 0.600 2.893 0.979
C -0.583 2.506 0.119
F -1.720 2.425 0.940
C -0.387 1.167 -0.558
C -0.058 0.068 0.450
H -2.464 -3.354 -2.173
H -3.879 -2.679 -1.352
H -2.980 -1.702 -2.518
H -1.890 -2.689 0.166
H -2.435 -1.042 -0.176
H 0.283 -2.042 0.562
H 1.500 -0.583 -1.812
H 1.830 -2.233 -1.297
H 3.603 -0.584 -0.536
H 2.828 -1.438 0.808
H 1.284 -0.314 2.091
H 1.825 2.063 2.553
H 0.106 1.704 2.702
H 1.456 3.056 0.321
H 0.386 3.834 1.485
H -0.799 3.281 -0.618
H -1.281 0.906 -1.123
H 0.428 1.277 -1.275
H -0.912 -0.050 1.123

### CCO[C@H]1CCO[C@H]2CC[C@@H](F)C[C@@H]12, C11H19FO2

Rotational constants (GHz): 0.868, 0.522, 0.378

33
C11H19FO2
C -2.704 -1.312 2.887
C -1.815 -0.313 2.190
O -0.624 -0.978 1.816
C 0.360 -0.127 1.262
C 1.637 -0.936 1.149
C 2.717 -0.126 0.454
O 2.286 0.340 -0.812
C 1.167 1.203 -0.688
C 0.860 1.761 -2.066
C 0.334 0.685 -3.012
C -0.879 0.022 -2.403
F -1.346 -0.968 -3.268
C -0.557 -0.604 -1.066
C -0.037 0.458 -0.098
H -2.927 -2.145 2.222
H -2.212 -1.704 3.775
H -3.642 -0.844 3.183
H -1.574 0.528 2.852
H -2.321 0.094 1.308
H 0.532 0.715 1.950
H 1.969 -1.230 2.146
H 1.437 -1.847 0.585
H 3.006 0.732 1.075
H 3.604 -0.729 0.274
H 1.437 2.028 -0.013
H 1.763 2.216 -2.472
H 0.116 2.553 -1.955
H 1.099 -0.074 -3.176
H 0.073 1.117 -3.978
H -1.694 0.746 -2.298
H 0.198 -1.374 -1.227
H -1.441 -1.090 -0.656
H -0.823 1.206 0.057

### CCO[C@H]1CCOC[C@H]2NC[C@H](C)[C@H]21, C11H21NO2

Rotational constants (GHz): 0.788, 0.623, 0.453

35
C11H21NO2
C -3.176 -0.088 1.741
C -1.899 -0.885 1.631
O -1.083 -0.268 0.655
C 0.227 -0.809 0.580
C 0.232 -2.227 -0.001
C -0.617 -2.411 -1.248
O -0.143 -1.721 -2.384
C -0.316 -0.316 -2.311
C 0.883 0.378 -1.690
N 0.719 1.829 -1.830
C 1.480 2.449 -0.753
C 1.113 1.579 0.437
C 2.028 1.741 1.636
C 1.127 0.166 -0.170
H -3.836 -0.531 2.487
H -3.695 -0.072 0.785
H -2.958 0.938 2.032
H -1.368 -0.908 2.590
H -2.120 -1.921 1.352
H 0.625 -0.872 1.604
H -0.137 -2.927 0.753
H 1.263 -2.513 -0.217
H -0.619 -3.465 -1.525
H -1.650 -2.111 -1.040
H -1.225 -0.060 -1.764
H -0.420 0.036 -3.338
H 1.770 0.014 -2.226
H 1.016 2.147 -2.743
H 2.569 2.410 -0.915
H 1.190 3.492 -0.624
H 0.085 1.814 0.716
H 1.991 2.759 2.027
H 3.063 1.523 1.364
H 1.746 1.068 2.446
H 2.138 -0.236 -0.054

### CCO[C@H]1CCOC[C@H]2NC[C@H](C)[C@@H]21, C11H21NO2

Rotational constants (GHz): 0.903, 0.570, 0.380

35
C11H21NO2
C -3.042 2.015 -1.883
C -1.905 2.100 -0.893
O -1.542 0.782 -0.533
C -0.347 0.698 0.229
C -0.577 1.202 1.653
C 0.535 0.910 2.652
O 0.590 -0.468 2.984
C 1.511 -1.241 2.239
C 1.518 -0.937 0.746
N 2.126 -2.022 -0.045
C 1.086 -2.578 -0.922
C 0.209 -1.368 -1.227
C 0.861 -0.449 -2.254
C 0.106 -0.748 0.176
H -3.350 3.013 -2.192
H -2.734 1.456 -2.765
H -3.895 1.511 -1.435
H -1.040 2.608 -1.338
H -2.209 2.675 -0.013
H 0.421 1.321 -0.253
H -1.491 0.739 2.030
H -0.741 2.282 1.633
H 0.319 1.435 3.582
H 1.507 1.267 2.295
H 1.202 -2.278 2.387
H 2.521 -1.122 2.649
H 2.098 -0.025 0.574
H 2.533 -2.730 0.549
H 0.484 -3.352 -0.431
H 1.535 -3.009 -1.817
H -0.774 -1.671 -1.583
H 1.846 -0.123 -1.920
H 0.245 0.430 -2.439
H 0.990 -0.974 -3.200
H -0.595 -1.350 0.762

### CCO[C@H]1CCOC[C@H]2NC[C@@H](C)[C@@H]21, C11H21NO2

Rotational constants (GHz): 0.844, 0.571, 0.377

35
C11H21NO2
C 2.196 -1.112 -3.234
C 1.212 -1.607 -2.201
O 1.061 -0.600 -1.222
C 0.100 -0.908 -0.218
C 0.666 -1.869 0.836
C 1.334 -1.231 2.050
O 0.411 -0.897 3.075
C -0.272 0.323 2.884
C -1.138 0.347 1.637
N -1.930 1.571 1.584
C -2.437 1.627 0.213
C -1.207 1.266 -0.632
C -0.475 2.498 -1.142
C -0.334 0.433 0.338
H 2.361 -1.871 -3.996
H 1.818 -0.211 -3.714
H 3.149 -0.877 -2.764
H 0.239 -1.819 -2.661
H 1.570 -2.539 -1.750
H -0.761 -1.391 -0.701
H -0.129 -2.515 1.214
H 1.388 -2.521 0.343
H 2.009 -1.954 2.505
H 1.926 -0.354 1.767
H 0.434 1.161 2.833
H -0.890 0.453 3.773
H -1.770 -0.556 1.626
H -2.679 1.562 2.263
H -2.824 2.619 -0.015
H -3.239 0.896 0.044
H -1.502 0.649 -1.483
H -0.228 3.157 -0.309
H 0.452 2.211 -1.639
H -1.089 3.057 -1.849
H 0.577 1.001 0.545

### CCO[C@H]1CCOCC[C@H](NC(C)=O)O1, C10H19NO4

Rotational constants (GHz): 0.790, 0.495, 0.362

34
C10H19NO4
C 3.210 0.948 -0.181
C 2.026 0.696 -1.077
O 1.486 -0.585 -0.749
C 0.334 -0.893 -1.451
C 0.115 -2.396 -1.400
C 0.221 -3.064 -0.034
O -0.514 -2.454 1.010
C -1.869 -2.161 0.724
C -2.092 -0.675 0.947
C -0.962 0.149 0.350
N -1.257 1.552 0.487
C -0.411 2.449 1.064
C -0.906 3.875 1.090
O 0.661 2.135 1.551
O -0.807 -0.136 -1.034
H 3.954 0.163 -0.301
H 2.886 0.988 0.856
H 3.667 1.903 -0.434
H 2.315 0.690 -2.133
H 1.264 1.463 -0.932
H 0.437 -0.595 -2.500
H -0.843 -2.600 -1.878
H 0.879 -2.857 -2.029
H -0.075 -4.115 -0.142
H 1.254 -3.035 0.303
H -2.510 -2.748 1.385
H -2.120 -2.425 -0.302
H -2.130 -0.456 2.014
H -3.047 -0.374 0.508
H -0.033 -0.034 0.880
H -2.101 1.894 0.065
H -1.799 4.030 0.488
H -1.123 4.144 2.121
H -0.110 4.524 0.736